Conformers, computed (isolated molecules, atoms numbered as in the SMILES, hydrogens last, ±0.1 kcal/mol):

O=C(O)[C@H]1CNCSC1:

{"conformer": "1", "shape": "O1-C2-O3-H10 -2°; O1-C2-C4-C5 4°; C2 on C4 axial", "delta_e_kcal_per_mol": 0.00}
{"conformer": "2", "shape": "O1-C2-O3-H10 1°; O1-C2-C4-C5 -104°; C2 on C4 equatorial", "delta_e_kcal_per_mol": 1.09}
{"conformer": "3", "shape": "O1-C2-O3-H10 0°; O1-C2-C4-C5 99°; C2 on C4 equatorial", "delta_e_kcal_per_mol": 1.93}
{"conformer": "4", "shape": "O1-C2-O3-H10 173°; O1-C2-C4-C5 153°; C2 on C4 axial; hydrogen bond O3-H···N6 1.83 Å", "delta_e_kcal_per_mol": 3.00}
{"conformer": "5", "shape": "O1-C2-O3-H10 0°; O1-C2-C4-C5 -119°; C2 on C4 equatorial", "delta_e_kcal_per_mol": 3.90}

Cc1ccc([C@H](N)C(=O)NCC(F)F)cc1:

{"conformer": "1", "shape": "C4-C5-C6-N7 -139°; C5-C6-N7-H23 45°; C5-C6-C8-O9 -77°; C6-C8-N10-C11 -170°; C8-N10-C11-C12 81°", "delta_e_kcal_per_mol": 0.00}
{"conformer": "2", "shape": "C4-C5-C6-N7 -158°; C5-C6-N7-H23 167°; C5-C6-C8-O9 -81°; C6-C8-N10-C11 -180°; C8-N10-C11-C12 -118°", "delta_e_kcal_per_mol": 1.30}
{"conformer": "3", "shape": "C4-C5-C6-N7 -101°; C5-C6-N7-H23 82°; C5-C6-C8-O9 -46°; C6-C8-N10-C11 178°; C8-N10-C11-C12 78°", "delta_e_kcal_per_mol": 1.52}
{"conformer": "4", "shape": "C4-C5-C6-N7 -99°; C5-C6-N7-H23 -37°; C5-C6-C8-O9 -46°; C6-C8-N10-C11 176°; C8-N10-C11-C12 -80°", "delta_e_kcal_per_mol": 1.57}
{"conformer": "5", "shape": "C4-C5-C6-N7 75°; C5-C6-N7-H23 -41°; C5-C6-C8-O9 139°; C6-C8-N10-C11 179°; C8-N10-C11-C12 -77°", "delta_e_kcal_per_mol": 1.91}

O=C1CC[C@H]1B(O)O:

{"conformer": "1", "shape": "C4-C5-B6-O7 -45°; C5-B6-O7-H14 180°; C5-B6-O8-H15 -5°; hydrogen bond O8-H···O1 2.15 Å", "delta_e_kcal_per_mol": 0.00}
{"conformer": "2", "shape": "C4-C5-B6-O7 -45°; C5-B6-O7-H14 0°; C5-B6-O8-H15 -5°; hydrogen bond O8-H···O1 2.17 Å", "delta_e_kcal_per_mol": 2.53}
{"conformer": "3", "shape": "C4-C5-B6-O7 25°; C5-B6-O7-H14 178°; C5-B6-O8-H15 -176°", "delta_e_kcal_per_mol": 5.40}